Deprotonation enthalpies, computed (gas phase, 298.15 K, ±0.5 kcal/mol)

OC1CCCC(C(F)(F)F)N1:

ion formed,atom,deprotonation enthalpy (kcal/mol)
[O-]C1CCCC(C(F)(F)F)N1,O,360.6
OC1CCCC(C(F)(F)F)[N-]1,N,370.0

CC(=O)NCSCc1ccc(Cl)cc1:

ion formed,atom,deprotonation enthalpy (kcal/mol)
CC(=O)[N-]CSCc1ccc(Cl)cc1,N,347.3
[CH2-]C(=O)NCSCc1ccc(Cl)cc1,C,364.9

C=C(O)CC#CC:

ion formed,atom,deprotonation enthalpy (kcal/mol)
C=C([O-])CC#CC,O,354.0

COC(=O)c1c[nH]c2cc(C(N)=O)ccc12:

ion formed,atom,deprotonation enthalpy (kcal/mol)
COC(=O)c1c[n-]c2cc(C(N)=O)ccc12,N,331.8
COC(=O)c1c[nH]c2cc(C([NH-])=O)ccc12,N,352.8

CC(=O)NCCCC(=O)O:

ion formed,atom,deprotonation enthalpy (kcal/mol)
CC(=O)NCCCC(=O)[O-],O,330.7
CC(=O)NCC[CH-]C(=O)O,C,352.6
CC(=O)[N-]CCCC(=O)O,N,356.7
[CH2-]C(=O)NCCCC(=O)O,C,359.0